# Reaction thermochemistry (computed, isolated molecules, 298.15 K, from a machine-learned potential, ±3 kJ/mol)

reaction	ΔH (kJ/mol)
CN(C)C1(O)CCC(NN)C1 + ClCl (chlorine) → CN(C)C1(O)CC(NN)CC1Cl + Cl (hydrogen chloride)	-121.0
CN(C)C1(O)CCC(NN)C1 → CN(C)C1=CCC(NN)C1 + O (water)	45.5
CC(=O)c1cccc(C(=O)OCO)c1 + ClCl (chlorine) → CC(=O)c1cc(Cl)cc(C(=O)OCO)c1 + Cl (hydrogen chloride)	-118.2
CC(=O)c1cccc(C(=O)OCO)c1 + ClCl (chlorine) → CC(=O)c1cccc(C(=O)OC(O)Cl)c1 + Cl (hydrogen chloride)	-123.7
CON1CCN(C)CC1 + ClCl (chlorine) → CN1CCN(OCCl)CC1 + Cl (hydrogen chloride)	-123.7
CON1CCN(C)CC1 + ClCl (chlorine) → CON1CCN(CCl)CC1 + Cl (hydrogen chloride)	-137.1